Relaxed molecules: computed positions (pm); atoms in the order of the SMILES, hydrogens last

CCC=C=CCc1ccc(Cl)cc1:

atom x y z
C1 -128.8 270.5 49.4
C2 -218.9 289.2 -71.5
C3 -193.8 190.2 -182.2
C4 -101.6 97.4 -179.8
C5 -9.4 4.5 -176.4
C6 -31.1 -134.0 -120.4
C7 61.8 -161.5 -4.9
C8 33.0 -111.8 122.2
C9 119.4 -132.7 228.8
C10 236.9 -203.7 207.7
Cl11 345.4 -230.0 340.0
C12 268.2 -254.2 82.4
C13 180.1 -232.6 -23.1
H14 -142.9 171.8 93.2
H15 -150.6 345.1 125.7
H16 -23.9 279.4 21.5
H17 -323.7 281.5 -41.5
H18 -206.7 390.0 -111.9
H19 -257.0 197.6 -270.2
H20 89.9 27.0 -213.9
H21 -13.6 -207.9 -198.8
H22 -134.8 -143.7 -88.5
H23 -58.4 -56.1 138.0
H24 96.6 -94.5 327.3
H25 359.8 -309.5 68.0
H26 204.1 -272.4 -120.8

CC(=O)O[C@H]1NC(=O)[C@@H]1O:

atom x y z
C1 -203.4 -165.1 160.2
C2 -70.6 -102.6 132.3
O3 33.2 -128.7 187.5
O4 -79.1 -10.8 33.2
C5 44.1 54.3 5.1
N6 144.2 -30.2 -56.1
C7 156.1 45.5 -169.8
O8 232.8 46.0 -262.1
C9 38.7 135.2 -125.5
O10 69.2 270.7 -110.2
H11 -276.9 -87.9 181.2
H12 -194.4 -232.9 244.3
H13 -236.9 -219.5 72.0
H14 77.7 109.1 92.5
H15 203.1 -100.3 -14.5
H16 -53.8 117.8 -180.8
H17 116.0 299.3 -189.2

C=CO[C@H]([SiH3])/C=C/[Si](C)(C)C:

atom x y z
C1 -58.8 157.7 305.7
C2 65.2 205.5 294.3
O3 171.5 148.1 232.3
C4 149.2 19.9 172.6
Si5 321.2 -46.7 129.1
C6 65.9 28.5 48.3
C7 -12.8 -69.5 1.7
Si8 -106.9 -59.9 -158.6
C9 -67.4 101.4 -243.7
C10 -57.2 -203.6 -267.4
C11 -289.9 -70.4 -122.6
H12 -90.8 64.5 262.1
H13 -131.0 216.5 360.0
H14 94.2 300.4 337.0
H15 101.9 -47.0 245.4
H16 407.5 -46.7 248.6
H17 380.0 38.4 24.1
H18 304.8 -184.3 78.5
H19 79.1 120.6 -7.8
H20 -21.5 -159.1 63.2
H21 38.7 109.0 -267.8
H22 -123.3 109.5 -337.0
H23 -94.2 187.1 -181.6
H24 48.9 -199.0 -292.3
H25 -75.7 -298.8 -217.4
H26 -113.7 -203.4 -360.7
H27 -348.0 -67.3 -214.9
H28 -314.6 -163.2 -70.8
H29 -322.3 12.6 -59.8

C=C[C@H]1CC[C@@H]1C1CC1:

atom x y z
C1 -174.7 253.7 30.6
C2 -140.2 135.1 81.0
C3 -1.9 81.3 85.9
C4 51.0 22.2 218.9
C5 124.1 -86.2 137.0
C6 26.1 -57.3 21.1
C7 74.3 -62.6 -120.0
C8 54.9 -188.1 -200.4
C9 -25.7 -65.1 -232.1
H10 -100.3 320.5 -11.0
H11 -277.5 286.7 29.5
H12 -217.5 70.7 121.8
H13 69.0 154.4 46.4
H14 -31.0 -20.6 276.8
H15 109.7 87.4 283.2
H16 128.1 -187.4 176.8
H17 224.8 -54.2 110.4
H18 -63.2 -119.7 32.0
H19 165.8 -7.6 -138.8
H20 4.1 -270.2 -152.0
H21 132.4 -217.1 -269.8
H22 -2.3 -11.4 -322.7
H23 -130.2 -64.8 -204.7

C[S@](=O)/C(=C/Cl)C1CC1:

atom x y z
C1 -15.7 232.3 67.2
S2 93.8 149.8 -49.3
O3 91.3 229.6 -174.0
C4 -10.7 6.3 -73.8
C5 -55.9 -9.7 -198.0
Cl6 -154.6 -142.4 -244.6
C7 -34.7 -82.0 42.5
C8 80.7 -124.5 130.2
C9 14.0 -224.3 40.3
H10 33.1 325.3 95.0
H11 -110.1 252.0 16.9
H12 -29.5 169.2 154.8
H13 -33.0 61.0 -276.3
H14 -129.0 -65.2 92.9
H15 62.7 -131.2 236.4
H16 179.4 -90.7 102.5
H17 -49.7 -299.0 85.0
H18 67.6 -256.2 -47.7

OCCc1cccc(O)c1:

atom x y z
O1 -100.5 164.4 -197.6
C2 23.4 104.9 -231.9
C3 116.5 91.6 -111.8
C4 57.1 2.9 -5.9
C5 67.2 -135.9 -15.2
C6 6.2 -216.9 79.9
C7 -65.9 -161.5 184.9
C8 -76.2 -23.3 194.3
O9 -147.4 27.4 299.0
C10 -15.4 58.5 99.5
H11 -142.1 108.5 -131.2
H12 7.7 6.5 -277.2
H13 68.0 170.0 -306.7
H14 211.6 50.2 -146.0
H15 135.7 190.9 -71.3
H16 123.3 -180.2 -96.4
H17 14.9 -324.3 72.5
H18 -113.6 -223.3 259.6
H19 -146.9 123.1 293.6
H20 -23.5 166.2 108.0

CN(C)C[SiH2]CCl:

atom x y z
C1 36.2 38.8 -189.2
N2 17.3 75.2 -49.9
C3 -6.4 218.3 -39.7
C4 -93.8 0.2 8.7
Si5 -40.0 -172.1 59.6
C6 96.5 -154.8 187.4
Cl7 33.3 -66.9 330.5
H8 -52.2 63.0 -250.3
H9 121.8 92.5 -229.7
H10 55.5 -67.9 -198.2
H11 -16.7 246.3 64.9
H12 -97.6 248.8 -93.4
H13 78.2 272.5 -81.9
H14 -182.8 -0.3 -56.4
H15 -123.6 49.4 101.6
H16 14.0 -250.4 -53.8
H17 -153.2 -245.8 119.0
H18 179.3 -96.2 148.2
H19 134.0 -250.6 222.7

COc1ccc(COC(=O)OCF)cc1:

atom x y z
C1 241.7 -79.1 373.4
O2 270.3 -120.9 241.3
C3 203.0 -58.9 141.0
C4 234.9 -101.2 11.7
C5 172.2 -43.4 -97.0
C6 76.2 56.8 -79.6
C7 7.9 117.1 -198.2
O8 -97.3 30.8 -248.8
C9 -212.5 40.7 -184.5
O10 -239.6 116.3 -95.4
O11 -296.0 -51.4 -237.2
C12 -426.2 -48.3 -186.5
F13 -498.6 46.2 -253.5
C14 45.0 97.5 49.4
C15 107.8 40.7 160.2
H16 264.4 26.8 386.8
H17 137.2 -97.3 398.6
H18 305.5 -138.4 438.1
H19 309.5 -178.4 -0.6
H20 197.6 -76.3 -196.9
H21 75.6 126.4 -282.5
H22 -35.3 213.9 -174.4
H23 -426.2 -22.5 -81.1
H24 -469.0 -145.7 -207.4
H25 -30.1 173.9 64.2
H26 81.6 74.7 259.1